Molecules relaxed and distorted, calculated positions (Å). Atoms in the order of the SMILES, hydrogens last

## ClCc1nccc(C2CCC2)n1

0.994 eV higher:
atom x y z
Cl1 -3.976 -0.492 1.256
C2 -2.854 0.834 1.205
C3 -1.497 0.509 1.545
N4 -1.065 0.355 2.798
C5 0.195 -0.065 2.924
C6 1.005 -0.324 1.831
C7 0.462 -0.118 0.567
C8 1.238 -0.350 -0.686
C9 0.622 -1.265 -1.773
C10 1.200 -0.313 -2.840
C11 1.271 0.776 -1.750
N12 -0.801 0.304 0.428
H13 -3.043 1.508 0.460
H14 -3.249 1.509 2.243
H15 0.560 -0.194 3.935
H16 2.022 -0.665 1.955
H17 2.251 -0.674 -0.440
H18 0.930 -2.308 -1.782
H19 -0.464 -1.199 -1.732
H20 0.597 -0.111 -3.722
H21 2.196 -0.626 -3.152
H22 0.344 1.346 -1.704
H23 2.123 1.452 -1.741

Relaxed:
atom x y z
Cl1 -3.976 -0.492 1.256
C2 -2.919 0.946 1.378
C3 -1.497 0.509 1.545
N4 -1.065 0.355 2.798
C5 0.195 -0.065 2.924
C6 1.005 -0.324 1.831
C7 0.462 -0.118 0.567
C8 1.238 -0.350 -0.686
C9 0.622 -1.265 -1.773
C10 1.200 -0.313 -2.840
C11 1.271 0.776 -1.750
N12 -0.801 0.304 0.428
H13 -3.043 1.508 0.460
H14 -3.249 1.509 2.243
H15 0.560 -0.194 3.935
H16 2.022 -0.665 1.955
H17 2.251 -0.674 -0.440
H18 0.930 -2.308 -1.782
H19 -0.464 -1.199 -1.732
H20 0.597 -0.111 -3.722
H21 2.196 -0.626 -3.152
H22 0.344 1.346 -1.704
H23 2.123 1.452 -1.741

## C/C(=C/[Si](C)(C)C)c1ccccc1

Relaxed:
atom x y z
C1 1.031 2.029 -2.194
C2 0.430 1.045 -1.231
C3 -0.551 0.191 -1.572
Si4 -1.318 -1.190 -0.568
C5 -1.907 -2.451 -1.819
C6 -0.096 -2.011 0.583
C7 -2.801 -0.595 0.405
C8 0.990 1.081 0.145
C9 2.317 0.717 0.387
C10 2.825 0.710 1.679
C11 2.019 1.088 2.750
C12 0.706 1.480 2.517
C13 0.196 1.476 1.222
H14 0.887 3.050 -1.836
H15 2.109 1.875 -2.279
H16 0.586 1.934 -3.183
H17 -0.902 0.272 -2.600
H18 -1.076 -2.838 -2.410
H19 -2.631 -2.014 -2.509
H20 -2.389 -3.296 -1.325
H21 0.799 -2.324 0.044
H22 0.215 -1.357 1.398
H23 -0.553 -2.902 1.018
H24 -3.511 -0.072 -0.237
H25 -2.512 0.080 1.210
H26 -3.322 -1.443 0.854
H27 2.945 0.411 -0.441
H28 3.847 0.405 1.855
H29 2.414 1.083 3.755
H30 0.077 1.786 3.341
H31 -0.825 1.780 1.037

2.771 eV higher:
atom x y z
C1 1.076 1.988 -2.148
C2 0.439 1.042 -1.341
C3 -0.552 0.221 -1.600
Si4 -1.338 -1.139 -0.593
C5 -1.904 -2.522 -1.948
C6 -0.122 -2.003 0.579
C7 -2.806 -0.563 0.349
C8 0.979 1.012 0.222
C9 2.311 0.770 0.361
C10 2.746 0.715 1.652
C11 2.052 1.066 2.744
C12 0.616 1.451 2.493
C13 0.169 1.447 1.283
H14 0.905 2.989 -1.829
H15 2.095 1.891 -2.236
H16 0.559 1.886 -3.234
H17 -0.842 0.293 -2.587
H18 -1.102 -2.874 -2.456
H19 -2.668 -2.015 -2.485
H20 -2.399 -3.322 -1.336
H21 0.825 -2.317 0.093
H22 0.183 -1.440 1.391
H23 -0.509 -2.897 1.012
H24 -3.547 -0.047 -0.238
H25 -2.518 0.134 1.235
H26 -3.366 -1.443 0.873
H27 2.950 0.535 -0.436
H28 3.920 0.394 1.861
H29 2.373 1.084 3.715
H30 0.085 1.718 3.430
H31 -0.778 1.763 1.000